## Calculated enthalpies of isomers (gas phase, 298.15 K)

### C10H11NOS (±0.01 eV)

| isomer | ΔH relative to the lowest isomer listed (eV) |
| --- | --- |
| C[S@@](=O)C1=C[C@H]1c1ccc(N)cc1 | 0.000 |
| C[S@@](=O)C1=C[C@@H]1c1ccc(N)cc1 | 0.029 |

### C15H15NO2 (±0.012 eV)

| isomer | ΔH relative to the lowest isomer listed (eV) |
| --- | --- |
| C=C[C@@H](OC/C=C/C(C)=O)c1ccc(C#N)cc1 | 0.000 |
| C=C[C@@H](OC/C=C\C(C)=O)c1ccc(C#N)cc1 | 0.022 |

### C10H16OS (±0.02 eV)

| isomer | ΔH relative to the lowest isomer listed (eV) |
| --- | --- |
| C=C(C)[C@@H]1C=CCC[C@H]1[S@@](C)=O | 0.000 |
| C[S@@](=O)[C@@H]1CCC=C1C1CCC1 | 0.309 |
| C=C[C@@H](COC)S/C=C/C(=C)C | 0.700 |
| C=C[C@@H](S/C=C\CCO)C1CC1 | 0.795 |